**Calculated electron affinities of radicals (gas phase, 298.15 K, from a machine-learned potential, ±0.5 kcal/mol)**

| radical | anion | electron affinity (kcal/mol) |
| --- | --- | --- |
| CC(C)c1cc(C[NH])[nH]n1 | CC(C)c1cc(C[NH-])[nH]n1 | 33.0 |
| CC(C)C1=N[N]C(CN)=C1 | CC(C)c1cc(CN)[n-]n1 | 65.8 |